Calculated positions (Å) and forces (kcal/mol/Å, ±0.2), one bond to hydrogen stretched or pressed. Atoms in the order of the SMILES, hydrogens last

molecule,bond,relaxed length (Å),length (Å),"force on H, away from its neighbour (kcal/mol/Å)",energy above the relaxed shape (kcal/mol)
C[C@@H]1CC[C@@H]1C=O,C1–H10,1.090,1.199,-60.1,3.6
[N-]=[N+]=N[C@@H]1CCC[C@H]1C(F)(F)F,C6–H16,1.091,1.200,-60.2,3.6

# C[C@@H]1CC[C@@H]1C=O

atom,x (Å),y (Å),z (Å),Fx (kcal/mol/Å),Fy (kcal/mol/Å),Fz (kcal/mol/Å)
C1,1.022,-0.092,-1.573,20.4,-47.9,-11.0
C2,-0.254,-0.231,-0.772,-0.3,-2.8,-0.2
C3,-0.934,1.044,-0.226,0.7,0.0,0.2
C4,-1.285,0.274,1.065,-0.1,0.0,-0.4
C5,-0.210,-0.766,0.704,0.7,-0.3,-0.3
C6,1.126,-0.514,1.334,-0.7,-0.1,-0.2
O7,1.391,0.431,2.039,0.1,0.4,0.3
H8,0.815,0.402,-2.523,1.0,-2.3,-0.2
H9,1.757,0.511,-1.041,1.6,-1.7,0.1
H10,1.513,-1.159,-1.813,-24.2,53.7,11.9
H11,-0.982,-0.830,-1.321,0.5,0.4,0.3
H12,-1.749,1.463,-0.810,-0.2,0.2,-0.2
H13,-0.196,1.820,-0.027,0.2,0.4,0.1
H14,-1.144,0.795,2.008,0.1,0.1,0.0
H15,-2.281,-0.161,1.025,0.0,0.0,0.0
H16,-0.452,-1.823,0.820,0.0,0.1,0.0
H17,1.907,-1.257,1.091,0.2,-0.2,-0.1

# [N-]=[N+]=N[C@@H]1CCC[C@H]1C(F)(F)F

atom,x (Å),y (Å),z (Å),Fx (kcal/mol/Å),Fy (kcal/mol/Å),Fz (kcal/mol/Å)
N1,1.560,-0.584,-3.686,0.0,0.1,-0.3
N2,1.391,-0.670,-2.567,0.0,-0.1,0.2
N3,1.327,-0.802,-1.342,-0.2,-0.3,0.0
C4,0.001,-0.444,-0.780,0.3,-0.2,-0.3
C5,-0.295,1.047,-0.937,2.3,0.3,0.4
C6,0.469,1.679,0.222,51.9,-1.2,-10.7
C7,0.152,0.737,1.385,2.1,-0.2,-1.3
C8,0.103,-0.666,0.743,0.3,0.1,0.3
C9,-1.045,-1.488,1.260,-0.5,0.5,0.1
F10,-0.995,-1.620,2.590,0.0,-0.1,-0.1
F11,-2.234,-0.933,0.964,0.2,0.0,0.0
F12,-1.053,-2.719,0.736,0.2,-0.2,0.1
H13,-0.760,-1.077,-1.238,0.1,0.1,0.0
H14,-0.017,1.424,-1.920,0.0,0.0,-0.3
H15,-1.368,1.204,-0.806,0.3,0.2,0.5
H16,1.645,1.668,-0.015,-59.0,0.7,11.9
H17,0.173,2.707,0.422,2.3,0.0,-0.4
H18,0.876,0.787,2.192,0.0,-0.1,0.4
H19,-0.826,0.986,1.799,0.0,0.4,-0.3
H20,1.006,-1.236,0.956,-0.2,0.1,-0.1